Isomers (computed, isolated molecules, 298.15 K):

**C12H18Si (±2 kJ/mol)**

| isomer | relative enthalpy (kJ/mol) |
| --- | --- |
| C=C(C)c1ccc([Si](C)(C)C)cc1 | 51 |
| C[Si](C)(C)C1Cc2ccccc2C1 | 0 |

**C6H15N3 (±0.8 kJ/mol)**

| isomer | relative enthalpy (kJ/mol) |
| --- | --- |
| NC[C@@H]1CCC[C@@H](N)N1 | 13 |
| NC[C@@H]1CCC[C@H](N)N1 | 0 |